**Calculated reaction energies (isolated molecules, 298.15 K, ±3 kJ/mol)**

reaction: type, ΔH (kJ/mol), ΔG (kJ/mol)
- c1snc2c1NCCC2 + ClCl -> Clc1snc2c1NCCC2 + Cl: chlorination of the aromatic ring, -113, -111
- c1snc2c1NCCC2 + O[N+](=O)[O-] -> O=[N+]([O-])c1snc2c1NCCC2 + O: nitration of the aromatic ring with nitric acid, -129, -123
- c1snc2c1NCCC2 + ClCl -> ClC1CCc2nscc2N1 + Cl: chlorination of a saturated carbon, -147, -144
- c1snc2c1NCCC2 + ClCl -> ClC1CCNc2csnc21 + Cl: chlorination of a saturated carbon, -123, -121
- CC(C)C(C)(C)CC=O + CO -> COC(O)CC(C)(C)C(C)C: addition of methanol to the carbonyl group, -46, 11
- CC(C)C(C)(C)CC=O + [H][H] -> CC(C)C(C)(C)CCO: hydrogenation of the C=O bond, -67, -30
- CC(C)C(C)(C)CC=O + C -> CC(C)C + CC(C)CC=O: exchange of groups with methane, 4, -4
- CC(C)C(C)(C)CC=O + O -> CC(C)C(C)(C)CC(O)O: hydration of the carbonyl group, -24, 26
- O=C1CCCCC1Cl + ClCl -> O=C1CCCCC1(Cl)Cl + Cl: chlorination of a saturated carbon, -109, -105
- O=C1CCCCC1Cl + [H][H] -> OC1CCCCC1Cl: hydrogenation of the C=O bond, -82, -43
- O=C1CCCCC1Cl + CO -> COC1(O)CCCCC1Cl: addition of methanol to the carbonyl group, -54, 3
- O=C1CCCCC1Cl + CN -> CN=C1CCCCC1Cl + O: imine formation with methylamine, -4, 1
- NCC1CC(S)OC1=O + C -> CC1CC(S)OC1=O + CN: exchange of groups with methane, 26, 17
- NCC1CC(S)OC1=O + ClCl -> NCC1(Cl)CC(S)OC1=O + Cl: chlorination of a saturated carbon, -119, -116
- NCC1CC(S)OC1=O + ClCl -> NC(Cl)C1CC(S)OC1=O + Cl: chlorination of a saturated carbon, -144, -140
- CC(C)C1CCNCS1 + C -> CC + CCC1CCNCS1: exchange of groups with methane, 2, -2
- CC(C)C1CCNCS1 + OO -> CC(C)C1CCNCS1=O + O: oxidation of the sulfur atom with hydrogen peroxide, -232, -227
- CC(C)C1CCNCS1 + ClCl -> CC(C)(Cl)C1CCNCS1 + Cl: chlorination of a saturated carbon, -138, -134
- CC(C)C1CCNCS1 + ClCl -> CC(C)C1CC(Cl)NCS1 + Cl: chlorination of a saturated carbon, -152, -150
- C=CCN1C=CNC=C1 + C=CC=C -> C1=CCC(CN2C=CNC=C2)CC1: Diels-Alder reaction with 1,3-butadiene, -168, -104
- C=CCN1C=CNC=C1 + O -> C=CCN1C=CNC(O)C1: addition of water to the C=C bond, -65, -16
- C=CCN1C=CNC=C1 + [H][H] -> CCCN1C=CNC=C1: hydrogenation of the C=C bond, -129, -93
- C=CCN1C=CNC=C1 + Cl -> ClCCCN1C=CNC=C1: addition of hydrogen chloride to the C=C bond, -68, -22